Effects of one substituent, computed (isolated molecules, 298.15 K, from a machine-learned potential, ±2 kJ/mol)

**Bond dissociation enthalpy**

{"substituent": "methylthio", "molecule": "CSc1cccc(N(C)C)c1", "product": "CSc1[c]c(N(C)C)ccc1 + [H]", "bond_dissociation_enthalpy_kj_per_mol": 459}
{"substituent": "ethyl", "molecule": "CCc1cccc(N(C)C)c1", "product": "CCc1[c]c(N(C)C)ccc1 + [H]", "bond_dissociation_enthalpy_kj_per_mol": 465}
{"substituent": "acetoxy", "molecule": "CC(=O)Oc1cccc(N(C)C)c1", "product": "CC(=O)Oc1[c]c(N(C)C)ccc1 + [H]", "bond_dissociation_enthalpy_kj_per_mol": 466}
{"substituent": "trifluoromethyl", "molecule": "CN(C)c1cccc(C(F)(F)F)c1", "product": "CN(C)c1[c]c(C(F)(F)F)ccc1 + [H]", "bond_dissociation_enthalpy_kj_per_mol": 471}
{"substituent": "nitro", "molecule": "CN(C)c1cccc([N+](=O)[O-])c1", "product": "CN(C)c1[c]c([N+](=O)[O-])ccc1 + [H]", "bond_dissociation_enthalpy_kj_per_mol": 477}

{"substituent": "aminomethyl", "molecule": "NCc1cc2cccc(C(N)=O)c2[nH]1", "product": "NCc1cc2[c]ccc(C(N)=O)c2[nH]1 + [H]", "bond_dissociation_enthalpy_kj_per_mol": 472}
{"substituent": "H", "molecule": "NC(=O)c1cccc2cc[nH]c12", "product": "NC(=O)c1cc[c]c2cc[nH]c12 + [H]", "bond_dissociation_enthalpy_kj_per_mol": 473}
{"substituent": "acetamido", "molecule": "CC(=O)Nc1cc2cccc(C(N)=O)c2[nH]1", "product": "CC(=O)Nc1cc2[c]ccc(C(N)=O)c2[nH]1 + [H]", "bond_dissociation_enthalpy_kj_per_mol": 473}
{"substituent": "acetyl", "molecule": "CC(=O)c1cc2cccc(C(N)=O)c2[nH]1", "product": "CC(=O)c1cc2[c]ccc(C(N)=O)c2[nH]1 + [H]", "bond_dissociation_enthalpy_kj_per_mol": 474}
{"substituent": "bromo", "molecule": "NC(=O)c1cccc2cc(Br)[nH]c12", "product": "NC(=O)c1cc[c]c2cc(Br)[nH]c12 + [H]", "bond_dissociation_enthalpy_kj_per_mol": 474}

**Proton affinity**

{"substituent": "bromo", "molecule": "O=C(NCF)c1cccc(Br)c1", "product": "[OH+]=C(NCF)c1cccc(Br)c1", "proton_affinity_kj_per_mol": 862}
{"substituent": "H", "molecule": "O=C(NCF)c1ccccc1", "product": "[OH+]=C(NCF)c1ccccc1", "proton_affinity_kj_per_mol": 875}
{"substituent": "methoxy", "molecule": "COc1cccc(C(=O)NCF)c1", "product": "COc1cccc(C(=[OH+])NCF)c1", "proton_affinity_kj_per_mol": 883}
{"substituent": "benzyl", "molecule": "O=C(NCF)c1cccc(Cc2ccccc2)c1", "product": "[OH+]=C(NCF)c1cccc(Cc2ccccc2)c1", "proton_affinity_kj_per_mol": 892}
{"substituent": "hydroxymethyl", "molecule": "O=C(NCF)c1cccc(CO)c1", "product": "OCc1cccc(C(=[OH+])NCF)c1", "proton_affinity_kj_per_mol": 898}